**Acidities of FC(F)(F)OC1=CC(S)C1 (calculated, gas phase, 298.15 K, machine-learned potential, ±0.5 kcal/mol)**

| ion formed | atom | deprotonation enthalpy (kcal/mol) |
| --- | --- | --- |
| FC(F)(F)OC1=CC([S-])C1 | S | 344.9 |